## Electron affinities of radicals, computed (gas phase, 298.15 K, ±0.02 eV)

| radical | anion | electron affinity (eV) |
| --- | --- | --- |
| O=C(O)[CH]c1cccs1 | O=C(O)[CH-]c1cccs1 | 1.944 |
| CON1CC[C](S(C)(=O)=O)C1 | CON1CC[C-](S(C)(=O)=O)C1 | 1.974 |
| [CH2]S(=O)C(N)(O)CN | [CH2-]S(=O)C(N)(O)CN | 2.191 |
| [NH]c1ccc(-c2cc[nH]c(=O)c2)cc1 | [NH-]c1ccc(-c2cc[nH]c(=O)c2)cc1 | 2.295 |
| FC(F)(F)c1cccc(CC[S])c1 | FC(F)(F)c1cccc(CC[S-])c1 | 2.389 |
| [CH2]S(=O)(=O)C1CCN(OC)C1 | [CH2-]S(=O)(=O)C1CCN(OC)C1 | 2.397 |
| Nc1ccc(C2=CC(=O)[N]C=C2)cc1 | Nc1ccc(-c2cc[n-]c(=O)c2)cc1 | 2.727 |
| [CH2]C(=O)c1cccc(C#N)c1CN | [CH2-]C(=O)c1cccc(C#N)c1CN | 2.736 |
| C=CCC1=C[N]C(=O)N=C1N | C=CCc1c[n-]c(=O)nc1N | 3.015 |
| C=CCc1c[nH]c(=O)nc1[NH] | C=CCc1c[nH]c(=O)nc1[NH-] | 3.198 |
| [NH]C(=S)NC(F)F | [NH-]C(=S)NC(F)F | 3.286 |
| CC(Cn1ccc(S([NH])(=O)=O)n1)c1ccc(CO)cc1 | CC(Cn1ccc(S([NH-])(=O)=O)n1)c1ccc(CO)cc1 | 3.337 |
| NC(=S)[N]C(F)F | NC(=S)[N-]C(F)F | 3.453 |
| [O]C(=O)Cc1cccs1 | O=C([O-])Cc1cccs1 | 3.690 |